Distorted molecules: computed positions (Å) and forces (eV/Å, ±0.009); atoms in the order of the SMILES, hydrogens last

C[S@](=O)/C=C/C(=O)CC(F)(F)F

Energy above the relaxed shape: 0.46 eV

19
positions, forces
C 2.11 2.34 1.51 0.39 0.37 0.69
S 2.54 0.63 1.28 -0.86 -0.73 0.87
O 2.99 0.43 -0.08 0.89 0.06 -1.48
C 0.88 0.02 1.29 -1.21 0.01 2.36
C 0.32 -0.63 0.28 1.35 0.20 -1.91
C -1.08 -1.17 0.32 2.42 0.53 -2.87
O -1.73 -1.11 1.29 -2.34 -0.01 3.38
C -1.63 -1.74 -0.96 2.66 1.44 -2.24
C -2.00 -0.65 -2.02 0.44 -0.37 1.45
F -2.89 0.18 -1.48 -0.27 0.32 -0.06
F -2.54 -1.23 -3.07 0.01 -0.02 -0.44
F -0.96 0.11 -2.43 -0.43 -0.68 0.19
H 1.57 2.43 2.48 0.59 0.09 -0.47
H 1.44 2.64 0.71 0.01 0.23 -0.35
H 3.09 2.87 1.49 -1.05 -0.19 0.11
H 0.32 0.08 2.27 0.69 0.02 -1.12
H 0.92 -0.65 -0.68 -0.85 -0.23 1.05
H -2.48 -2.28 -0.76 -1.76 -1.19 0.28
H -0.84 -2.34 -1.48 -0.69 0.14 0.56

COCCC(=O)OC(=O)CC(N)=O

Energy above the relaxed shape: 8.98 eV

24
positions, forces
C -1.92 -1.24 1.39 1.59 -4.78 7.77
O -0.55 -1.04 1.55 -1.70 -2.33 -1.15
C -0.30 0.16 2.07 5.05 1.68 -6.29
C 1.26 0.24 1.70 -11.02 17.67 -5.25
C 1.54 0.72 0.27 3.26 -8.17 2.93
O 2.26 -0.12 -0.38 -2.13 3.68 0.62
O 0.97 1.80 -0.04 -1.33 0.87 -4.54
C 0.90 1.84 -1.57 3.88 11.05 1.85
O 1.20 3.21 -1.87 -2.40 -9.01 0.82
C 0.79 0.69 -2.42 -9.73 4.04 -1.12
C -0.45 -0.23 -1.93 -1.53 0.53 2.54
N -0.02 -1.49 -1.87 -9.23 0.24 1.17
O -1.61 0.07 -1.46 4.52 -0.05 -2.41
H -2.43 -1.11 2.48 0.95 -0.55 -2.09
H -2.11 -2.23 1.06 0.03 -0.84 -0.17
H -2.40 -0.64 0.86 -3.33 5.52 -5.02
H -0.54 0.37 2.98 -1.12 0.12 6.17
H -0.73 1.00 1.55 -0.52 0.07 -0.80
H 1.75 -0.28 2.14 10.82 -12.36 8.03
H 1.60 1.31 2.43 -0.89 -2.36 -2.02
H 1.55 0.17 -2.72 4.41 -2.53 -1.29
H 0.20 1.26 -3.33 1.83 -1.45 1.51
H 0.81 -1.79 -1.84 8.00 -1.85 -0.12
H -0.64 -2.09 -1.28 0.58 0.82 -1.14

COC(=O)/C=C/C(=O)CC(C)=O

Energy above the relaxed shape: 0.43 eV

22
positions, forces
C 0.54 -2.34 -3.74 0.35 -0.12 0.84
O 0.73 -1.60 -2.53 0.50 0.95 0.49
C -0.26 -1.66 -1.64 -1.02 -1.59 -2.06
O -1.26 -2.33 -1.85 -0.12 0.07 0.29
C -0.04 -0.90 -0.46 1.72 2.03 1.95
C -0.91 -0.90 0.57 2.66 1.70 0.02
C -0.73 -0.08 1.81 -0.04 -0.05 -0.14
O -1.64 0.02 2.62 0.02 -0.11 -0.27
C 0.58 0.63 2.06 -2.03 2.10 0.79
C 0.56 2.01 1.33 0.62 -0.45 -1.56
C -0.24 3.11 1.97 1.81 -0.11 0.89
O 1.13 2.14 0.25 -0.74 -0.11 1.62
H 1.44 -2.14 -4.29 0.20 -0.16 -0.28
H 0.43 -3.37 -3.46 0.01 -0.44 -0.32
H -0.32 -2.01 -4.28 -0.59 0.27 -0.27
H 0.90 -0.27 -0.42 -1.22 -0.87 -0.09
H -1.78 -1.42 0.51 -2.56 -1.63 -0.16
H 1.38 0.08 1.71 1.85 -1.10 -0.65
H 0.60 0.82 3.14 0.23 -0.17 -0.31
H -0.34 3.97 1.35 -0.08 0.37 -0.49
H -1.16 2.73 2.30 -1.41 -0.47 0.27
H 0.28 3.40 2.91 -0.15 -0.10 -0.53

O=C1NC(=O)[C@@H](Br)[C@H]1CF

Energy above the relaxed shape: 2.00 eV

15
positions, forces
O 1.03 -0.51 -2.19 0.44 -0.06 -0.49
C 0.36 0.05 -1.37 -2.24 0.38 1.24
N -0.77 0.87 -1.56 3.47 -2.88 6.13
C -1.38 1.26 -0.29 8.04 -6.26 -1.53
O -2.18 2.01 -0.30 -8.44 7.45 1.01
C -0.65 0.55 0.92 -2.26 -4.95 -8.74
Br -1.98 -0.87 1.31 0.22 0.24 0.25
C 0.53 -0.04 0.15 3.61 0.92 2.83
C 1.21 -1.34 0.75 -2.45 -1.01 -2.57
F 1.55 -1.23 2.07 -0.29 0.38 0.05
H -1.07 1.11 -2.41 -1.80 1.44 -4.12
H -0.59 1.10 1.69 0.95 3.83 5.56
H 1.32 0.75 0.39 -0.63 -0.68 -0.63
H 0.39 -2.15 0.58 1.76 1.03 0.78
H 2.11 -1.60 0.17 -0.40 0.19 0.24